## Bonds broken and formed (calculated, isolated molecules, 298.15 K, bond dissociation enthalpies in kJ/mol, from a machine-learned potential, ±2 kJ/mol)

N#CC1C=CNC=C1 + chlorine (ClCl) -> hydrogen chloride (Cl) + N#CC1(Cl)C=CNC=C1
Broken: H-C in N#CC1C=CNC=C1 265.8, Cl-Cl in chlorine (ClCl) 242.0
Formed: H-Cl in hydrogen chloride (Cl) 431.1, C-Cl in N#CC1(Cl)C=CNC=C1 206.1
ΔH = 507.8 - 637.2 = -129.4 kJ/mol

OCCC=CCCc1ccccc1 + chloromethane (CCl) -> CC(O)CC=CCCc1ccccc1 + hydrogen chloride (Cl)
Broken: C-H in OCCC=CCCc1ccccc1 395.1, C-Cl in chloromethane (CCl) 349.7
Formed: C-C in CC(O)CC=CCCc1ccccc1 360.4, H-Cl in hydrogen chloride (Cl) 431.1
ΔH = 744.8 - 791.5 = -46.7 kJ/mol

C=CC(N)C(=O)OCC(F)(F)F + hydrogen peroxide (OO) -> O=C(O)OCC(F)(F)F + C=CC(N)O
Broken: C-C in C=CC(N)C(=O)OCC(F)(F)F 303.1, O-O in hydrogen peroxide (OO) 209.5
Formed: C-O in O=C(O)OCC(F)(F)F 470.8, C-O in C=CC(N)O 328.8
ΔH = 512.6 - 799.6 = -287.0 kJ/mol